Computed conformers (isolated molecules, atoms numbered as in the SMILES, hydrogens last, ±0.4 kJ/mol):

CN(C)[C@H]1CCOC1=O

conformer: shape, energy above the lowest (kJ/mol)
1: C1-N2-C4-C5 -71°, 0.00
2: C1-N2-C4-C5 172°, 2.51
3: C1-N2-C4-C5 -166°, 2.59
4: C1-N2-C4-C5 -55°, 9.64

CN(C)[C@H]1COC(=O)[C@H]1N

1: C1-N2-C4-C5 79°; C7-C9-N10-H21 89°, 0.00
2: C1-N2-C4-C5 176°; C7-C9-N10-H21 159°, 2.06
3: C1-N2-C4-C5 153°; C7-C9-N10-H21 58°, 6.02
4: C1-N2-C4-C5 -63°; C7-C9-N10-H21 -32°, 6.28
5: C1-N2-C4-C5 72°; C7-C9-N10-H21 -52°, 8.14

CN(C)[C@H]1C(=O)OC[C@H]1N(C)C

1: C1-N2-C4-C5 72°; C8-C9-N10-C11 -180°, 0.00
2: C1-N2-C4-C5 177°; C8-C9-N10-C11 44°, 12.47
3: C1-N2-C4-C5 -41°; C8-C9-N10-C11 -163°, 12.60
4: C1-N2-C4-C5 84°; C8-C9-N10-C11 58°, 15.85

CN(C)[C@H]1COC(=O)[C@@H]1N(C)C

1: C1-N2-C4-C5 60°; C7-C9-N10-C11 79°, 0.00
2: C1-N2-C4-C5 155°; C7-C9-N10-C11 -52°, 4.58
3: C1-N2-C4-C5 171°; C7-C9-N10-C11 73°, 6.03
4: C1-N2-C4-C5 73°; C7-C9-N10-C11 72°, 9.69
5: C1-N2-C4-C5 50°; C7-C9-N10-C11 170°, 12.01

CN(C)[C@H]1COC(=O)[C@H]1c1ccc(C#N)cc1

1: C1-N2-C4-C5 -51°; C7-C9-C10-C11 -174°, 0.00
2: C1-N2-C4-C5 73°; C7-C9-C10-C11 -10°, 0.02
3: C1-N2-C4-C5 179°; C7-C9-C10-C11 70°, 0.91
4: C1-N2-C4-C5 167°; C7-C9-C10-C11 -162°, 2.86

CN(C)[C@H]1COC(=O)[C@@H]1c1ccc([N+](=O)[O-])cc1

1: C1-N2-C4-C5 -179°; C7-C9-C10-C11 -65°; C12-C13-N14-O15 179°, 0.00
2: C1-N2-C4-C5 172°; C7-C9-C10-C11 -17°; C12-C13-N14-O15 179°, 2.71
3: C1-N2-C4-C5 -75°; C7-C9-C10-C11 127°; C12-C13-N14-O15 -1°, 3.26
4: C1-N2-C4-C5 74°; C7-C9-C10-C11 163°; C12-C13-N14-O15 179°, 4.89
5: C1-N2-C4-C5 75°; C7-C9-C10-C11 -34°; C12-C13-N14-O15 -2°, 7.58